Calculated conformers of CC(C)(C)[C@@H]1C[C@@](N)(OC(F)(F)F)[C@@H](CCO)CN1CNO (isolated molecules, atoms numbered as in the SMILES, hydrogens last, ±0.1 kcal/mol)

conformer: shape | energy above the lowest (kcal/mol)
- 1: C1-C2-C5-C6 76°; C6-C7-N8-H35 174°; C6-C7-O9-C10 -53°; C7-O9-C10-F11 -162°; C7-C14-C15-C16 -170°; C2 on C5 equatorial; N8 on C7 equatorial; O9 on C7 axial; C15 on C14 equatorial; C20 on N19 equatorial | 0.00
- 2: C1-C2-C5-C6 68°; C6-C7-N8-H35 15°; C6-C7-O9-C10 -93°; C7-O9-C10-F11 42°; C7-C14-C15-C16 -55°; C2 on C5 equatorial; N8 on C7 equatorial; O9 on C7 axial; C15 on C14 equatorial; C20 on N19 equatorial; hydrogen bond N8-H···O17 2.07 Å | 1.17
- 3: C1-C2-C5-C6 -162°; C6-C7-N8-H35 58°; C6-C7-O9-C10 -48°; C7-O9-C10-F11 87°; C7-C14-C15-C16 -58° | 2.17
- 4: C1-C2-C5-C6 71°; C6-C7-N8-H35 178°; C6-C7-O9-C10 -54°; C7-O9-C10-F11 -160°; C7-C14-C15-C16 67°; C2 on C5 equatorial; N8 on C7 equatorial; O9 on C7 axial; C15 on C14 equatorial; C20 on N19 equatorial; hydrogen bond O22-H···N19 2.13 Å | 2.75
- 5: C1-C2-C5-C6 80°; C6-C7-N8-H35 177°; C6-C7-O9-C10 -93°; C7-O9-C10-F11 48°; C7-C14-C15-C16 -172°; C2 on C5 equatorial; N8 on C7 equatorial; O9 on C7 axial; C15 on C14 equatorial; C20 on N19 equatorial | 3.32